**Computed conformers (gas phase, atoms numbered as in the SMILES, hydrogens last, from a machine-learned potential, ±0.4 kJ/mol)**

**O=C(Nc1ccccn1)Nc1nnc[nH]1**

| conformer | shape | relative energy (kJ/mol) |
| --- | --- | --- |
| 1 | O1-C2-N3-C4 180°; C2-N3-C4-C5 180°; O1-C2-N10-C11 0°; C2-N10-C11-N12 -180°; hydrogen bond N10-H···N9 1.88 Å; hydrogen bond N15-H···O1 2.06 Å | 0.0 |
| 2 | O1-C2-N3-C4 0°; C2-N3-C4-C5 1°; O1-C2-N10-C11 0°; C2-N10-C11-N12 179°; hydrogen bond N15-H···O1 2.07 Å | 15.6 |
| 3 | O1-C2-N3-C4 -179°; C2-N3-C4-C5 40°; O1-C2-N10-C11 2°; C2-N10-C11-N12 -180°; hydrogen bond N15-H···O1 2.06 Å | 25.8 |
| 4 | O1-C2-N3-C4 0°; C2-N3-C4-C5 -1°; O1-C2-N10-C11 -180°; C2-N10-C11-N12 -1°; hydrogen bond N3-H···N12 1.93 Å | 27.4 |

**[SiH3][C@H]1C[C@@H]1Oc1ccccc1**

| conformer | shape | relative energy (kJ/mol) |
| --- | --- | --- |
| 1 | C3-C4-O5-C6 -152°; C4-O5-C6-C7 1° | 0.0 |
| 2 | C3-C4-O5-C6 84°; C4-O5-C6-C7 177° | 2.0 |

**FC(F)(F)[C@H]1C=C(c2cccs2)C1**

| conformer | shape | relative energy (kJ/mol) |
| --- | --- | --- |
| 1 | F1-C2-C5-C6 -51°; C6-C7-C8-C9 180° | 0.0 |
| 2 | F1-C2-C5-C6 -51°; C6-C7-C8-C9 1° | 3.2 |

**C=Cc1nc(CC)c[nH]1**

| conformer | shape | relative energy (kJ/mol) |
| --- | --- | --- |
| 1 | C1-C2-C3-N4 -180°; N4-C5-C6-C7 -63° | 0.0 |
| 2 | C1-C2-C3-N4 -1°; N4-C5-C6-C7 -62° | 0.8 |

**COC(=O)/C=C/c1cc(Nc2cc(Cl)on2)c2ccccc2c1**

| conformer | shape | relative energy (kJ/mol) |
| --- | --- | --- |
| 1 | C1-O2-C3-O4 1°; O2-C3-C5-C6 179°; C5-C6-C7-C8 1°; C8-C9-N10-C11 -14°; C9-N10-C11-C12 -46° | 0.0 |
| 2 | C1-O2-C3-O4 0°; O2-C3-C5-C6 179°; C5-C6-C7-C8 -3°; C8-C9-N10-C11 -3°; C9-N10-C11-C12 -174° | 0.9 |
| 3 | C1-O2-C3-O4 0°; O2-C3-C5-C6 -179°; C5-C6-C7-C8 4°; C8-C9-N10-C11 106°; C9-N10-C11-C12 23° | 3.5 |
| 4 | C1-O2-C3-O4 -1°; O2-C3-C5-C6 -2°; C5-C6-C7-C8 166°; C8-C9-N10-C11 14°; C9-N10-C11-C12 44° | 7.9 |

**COC(=O)/C=C\c1cc(Nc2cc(Cl)on2)c2ccccc2c1**

| conformer | shape | relative energy (kJ/mol) |
| --- | --- | --- |
| 1 | C1-O2-C3-O4 -1°; O2-C3-C5-C6 -165°; C5-C6-C7-C8 35°; C8-C9-N10-C11 -14°; C9-N10-C11-C12 -39° | 0.0 |
| 2 | C1-O2-C3-O4 -4°; O2-C3-C5-C6 -60°; C5-C6-C7-C8 -23°; C8-C9-N10-C11 -1°; C9-N10-C11-C12 -54° | 11.7 |
| 3 | C1-O2-C3-O4 0°; O2-C3-C5-C6 177°; C5-C6-C7-C8 13°; C8-C9-N10-C11 109°; C9-N10-C11-C12 17° | 11.9 |
| 4 | C1-O2-C3-O4 0°; O2-C3-C5-C6 172°; C5-C6-C7-C8 -172°; C8-C9-N10-C11 -16°; C9-N10-C11-C12 -43° | 12.8 |
| 5 | C1-O2-C3-O4 -5°; O2-C3-C5-C6 -46°; C5-C6-C7-C8 -34°; C8-C9-N10-C11 90°; C9-N10-C11-C12 36° | 15.1 |